Reaction enthalpies from bond strengths (computed, gas phase, 298.15 K, bond dissociation enthalpies in kcal/mol, from a machine-learned potential, ±0.5 kcal/mol):

COc1ncc(C(N)=O)cn1 + C -> CN + COc1ncc(C=O)cn1
Broken: N-C in COc1ncc(C(N)=O)cn1 98.2, C-H in C 104.7
Formed: N-C in CN 84.2, C-H in COc1ncc(C=O)cn1 90.7
ΔH = 202.9 - 174.9 = 28.0 kcal/mol

O=C(O)CCCCC(F)(F)F + C -> CO + O=CCCCCC(F)(F)F
Broken: O-C in O=C(O)CCCCC(F)(F)F 109.9, C-H in C 104.7
Formed: O-C in CO 91.8, C-H in O=CCCCCC(F)(F)F 89.6
ΔH = 214.6 - 181.4 = 33.2 kcal/mol

N#CC=CC#N + O -> N#CO + C=CC#N
Broken: C-C in N#CC=CC#N 130.5, O-H in O 118.6
Formed: C-O in N#CO 117.6, C-H in C=CC#N 113.4
ΔH = 249.1 - 231.0 = 18.1 kcal/mol

O=C(O)c1ccc(S)nc1 + Br -> Sc1ccc(Br)cn1 + O=CO
Broken: C-C in O=C(O)c1ccc(S)nc1 108.0, Br-H in Br 87.2
Formed: C-Br in Sc1ccc(Br)cn1 82.3, C-H in O=CO 98.4
ΔH = 195.2 - 180.7 = 14.5 kcal/mol